**Computed reaction enthalpies from bond strengths (gas phase, 298.15 K, bond dissociation enthalpies in kJ/mol, from a machine-learned potential, ±2 kJ/mol)**

O=[N+]([O-])c1ccc(C2C3CC32)cc1 + chlorine (ClCl) -> hydrogen chloride (Cl) + O=[N+]([O-])c1ccc(C2C3CC32)c(Cl)c1: ΔH -115 kJ/mol
  broken: H-C in O=[N+]([O-])c1ccc(C2C3CC32)cc1 476, Cl-Cl in chlorine (ClCl) 242
  formed: H-Cl in hydrogen chloride (Cl) 431, C-Cl in O=[N+]([O-])c1ccc(C2C3CC32)c(Cl)c1 402

OCC1C2CC12 + hydrogen ([H][H]) -> CC1C2CC12 + water (O): ΔH -94 kJ/mol
  broken: C-O in OCC1C2CC12 380, H-H in hydrogen ([H][H]) 435
  formed: C-H in CC1C2CC12 413, O-H in water (O) 496